## Calculated conformers of N#Cc1ccc(C=C=CCN)cc1 (gas phase, atoms numbered as in the SMILES, hydrogens last, from a machine-learned potential, ±0.4 kJ/mol)

| conformer | shape | relative energy (kJ/mol) |
| --- | --- | --- |
| 1 | C5-C6-C7-C8 180°; C8-C9-C10-N11 2°; C9-C10-N11-H20 59° | 0.00 |
| 2 | C5-C6-C7-C8 -1°; C8-C9-C10-N11 115°; C9-C10-N11-H20 62° | 2.36 |
| 3 | C5-C6-C7-C8 4°; C8-C9-C10-N11 -124°; C9-C10-N11-H20 69° | 2.39 |
| 4 | C5-C6-C7-C8 -180°; C8-C9-C10-N11 127°; C9-C10-N11-H20 -71° | 2.49 |